**Reaction energies (computed, gas phase, 298.15 K, from a machine-learned potential, ±2 kJ/mol)**

reaction: type | ΔH (kJ/mol) | Gibbs energy of reaction (kJ/mol)
NCC(=O)C1CCC1 + methane, C = acetylcyclobutane, CC(=O)C1CCC1 + methylamine, CN: exchange of groups with methane | 19.9 | 12.4
NCC(=O)C1CCC1 + chlorine, ClCl = NC(Cl)C(=O)C1CCC1 + hydrogen chloride, Cl: chlorination of a saturated carbon | -139.8 | -134.5
NCC(=O)C1CCC1 + hydrogen, [H][H] = CCCCC(=O)CN: opening of the four-membered ring with hydrogen | -143.2 | -114.0
NCC(=O)C1CCC1 + methylamine, CN = CN=C(CN)C1CCC1 + water, O: imine formation with methylamine | 4.6 | 11.6